Bonds broken and formed (calculated, gas phase, 298.15 K, bond dissociation enthalpies in kcal/mol, machine-learned potential, ±0.6 kcal/mol):

CCc1cccc(C)c1 + BrBr (bromine) → CBr (bromomethane) + Cc1cccc(CBr)c1: ΔH -5.4 kcal/mol
  broken: C-C in CCc1cccc(C)c1 77.4, Br-Br in BrBr (bromine) 46.0
  formed: C-Br in CBr (bromomethane) 70.2, C-Br in Cc1cccc(CBr)c1 58.6

C=Cc1cc(NC(C)=O)no1 + [H][H] (hydrogen) → C (methane) + C=Cc1cc(NC=O)no1: ΔH -6.2 kcal/mol
  broken: C-C in C=Cc1cc(NC(C)=O)no1 89.6, H-H in [H][H] (hydrogen) 104.1
  formed: C-H in C (methane) 104.7, C-H in C=Cc1cc(NC=O)no1 95.2

N#Cc1cccc2ccc(S)cc12 + N (ammonia) → N#Cc1cccc2ccc(N)cc12 + S (hydrogen sulfide): ΔH -1.1 kcal/mol
  broken: C-S in N#Cc1cccc2ccc(S)cc12 88.5, N-H in N (ammonia) 107.2
  formed: C-N in N#Cc1cccc2ccc(N)cc12 105.9, S-H in S (hydrogen sulfide) 90.9

CC(C)(C)COC(=O)C(O)CO + [H][H] (hydrogen) → CO (methanol) + CC(C)(C)COC(=O)CO: ΔH -1.2 kcal/mol
  broken: C-C in CC(C)(C)COC(=O)C(O)CO 75.5, H-H in [H][H] (hydrogen) 104.1
  formed: C-H in CO (methanol) 96.0, C-H in CC(C)(C)COC(=O)CO 84.8

CC(=O)OCC(=O)N(C)CCO + F (hydrogen fluoride) → CF (fluoromethane) + CC(=O)OCC(=O)NCCO: ΔH 7.3 kcal/mol
  broken: C-N in CC(=O)OCC(=O)N(C)CCO 89.0, F-H in F (hydrogen fluoride) 136.3
  formed: C-F in CF (fluoromethane) 110.3, N-H in CC(=O)OCC(=O)NCCO 107.7

COC(=O)CC(=O)OCC(F)(F)F + F (hydrogen fluoride) → FCC(F)(F)F + COC(=O)CC(=O)O: ΔH 3.8 kcal/mol
  broken: C-O in COC(=O)CC(=O)OCC(F)(F)F 89.0, F-H in F (hydrogen fluoride) 136.3
  formed: C-F in FCC(F)(F)F 110.3, O-H in COC(=O)CC(=O)O 111.2